Dissociation curves (calculated, gas phase, molecules kept rigid in the shapes that they have in contact, zero with the same shapes far apart, machine-learned potential, ±0.4 kJ/mol)

FC=C=CCF and benzonitrile, N#Cc1ccccc1, C···C:

distance (Å): energy (kJ/mol)
3.00: -10
3.20: -19
3.40: -21
3.60: -20
3.80: -18
4.10: -14
4.40: -11
4.90: -7
5.40: -4
6.40: -2
7.40: -1
9.40: 0

C[C@@H](F)[SiH3] and hydrogen chloride, Cl, F···Cl:

2.77: -4
2.97: -16
3.17: -18
3.37: -17
3.57: -15
3.87: -11
4.17: -8
4.67: -5
5.17: -3
6.17: -1
7.17: -1
9.17: 0